Computed electron affinities of radicals (isolated molecules, 298.15 K, machine-learned potential, ±3 kJ/mol)

| radical | anion | electron affinity (kJ/mol) |
| --- | --- | --- |
| [C]#Cc1cc(NN)c2c(Cl)c(NN)ccc2n1 | [C-]#Cc1cc(NN)c2c(Cl)c(NN)ccc2n1 | 333 |
| C#Cc1cc([N]N)c2c(Cl)c(NN)ccc2n1 | C#Cc1cc([N-]N)c2c(Cl)c(NN)ccc2n1 | 211 |
| C#Cc1cc(N[NH])c2c(Cl)c(NN)ccc2n1 | C#Cc1cc(N[NH-])c2c(Cl)c(NN)ccc2n1 | 147 |
| C#Cc1cc(NN)c2c(Cl)c([N]N)ccc2n1 | C#Cc1cc(NN)c2c(Cl)c([N-]N)ccc2n1 | 187 |
| C#Cc1cc(NN)c2c(Cl)c(N[NH])ccc2n1 | C#Cc1cc(NN)c2c(Cl)c(N[NH-])ccc2n1 | 128 |